Conformers, calculated (isolated molecules, atoms numbered as in the SMILES, hydrogens last, machine-learned potential, ±0.4 kJ/mol)

**CN(C)[C@H]1CCS[C@@H]1NB(O)O**

conformer	shape	ΔE (kJ/mol)
1	C1-N2-C4-C5 -45°; S7-C8-N9-B10 166°; C8-N9-B10-O11 -166°; N9-B10-O11-H26 -175°; N9-B10-O12-H27 15°; hydrogen bond O12-H···N2 1.84 Å	0.00
2	C1-N2-C4-C5 -71°; S7-C8-N9-B10 122°; C8-N9-B10-O11 -177°; N9-B10-O11-H26 3°; N9-B10-O12-H27 -179°	17.37
3	C1-N2-C4-C5 -52°; S7-C8-N9-B10 135°; C8-N9-B10-O11 175°; N9-B10-O11-H26 180°; N9-B10-O12-H27 -178°	23.59
4	C1-N2-C4-C5 55°; S7-C8-N9-B10 -62°; C8-N9-B10-O11 172°; N9-B10-O11-H26 -1°; N9-B10-O12-H27 -179°	24.92

**CN(C)[C@H]1CCS[C@H]2CN[C@@H]3CC[C@@]321**

conformer	shape	ΔE (kJ/mol)
1	C1-N2-C4-C5 -40°; N2 on C4 equatorial; C9 on C8 equatorial; C13 on C14 equatorial; C11 on C14 axial	0.00
2	C1-N2-C4-C5 -60°	2.95
3	C1-N2-C4-C5 176°	10.35
4	C1-N2-C4-C5 142°	12.51
5	C1-N2-C4-C5 -41°	13.54

**CN(C)[C@H]1CCS[C@H]2OC[C@@H]2S1**

conformer	shape	ΔE (kJ/mol)
1	C1-N2-C4-C5 -69°	0.00
2	C1-N2-C4-C5 169°	1.49
3	C1-N2-C4-C5 51°	7.16
4	C1-N2-C4-C5 -51°	8.93
5	C1-N2-C4-C5 159°	9.19